# Enthalpies of isomers, calculated (isolated molecules, 298.15 K)

## C3H10N2 (±0.2 kcal/mol)

isomer,enthalpy above the lowest of these (kcal/mol)
CCNCN,0.0
CNCCN,3.5
CN(C)CN,5.2

## C9H10N2O2S (±0.6 kcal/mol)

isomer,enthalpy above the lowest of these (kcal/mol)
Cc1cc(S(N)(=O)=O)cc2cc[nH]c12,0.0
C#Cc1nc(CC)cc(S(C)(=O)=O)n1,57.3
C#Cc1cc(CN)cc(S(C)(=O)=O)n1,58.7

## C10H10BrNS (±0.2 kcal/mol)

isomer,enthalpy above the lowest of these (kcal/mol)
C=C[C@@H](S/C=C\Br)c1ccncc1,0.0
C=C[C@@H](S/C=C/Br)c1ccncc1,0.9

## C8H14O (±0.19 kcal/mol)

isomer,enthalpy above the lowest of these (kcal/mol)
C=C(/C=C/OC)C(C)C,0.0
C=C(/C=C\OC)C(C)C,2.0

## C11H13N (±0.5 kcal/mol)

isomer,enthalpy above the lowest of these (kcal/mol)
NC/C=C/C=C/c1ccccc1,0.0
C=C[C@@H]1C[C@H]1c1ccc(N)cc1,6.7
C=C(C)N1C[C@@H]1c1ccccc1,13.7
C#CC[C@@H](C=C)C[C@H](C#N)C=C,51.2

## C9H16O2Si (±0.2 kcal/mol)

isomer,enthalpy above the lowest of these (kcal/mol)
C=CO[C@@H](C=O)/C=C/[Si](C)(C)C,0.0
C=CO[C@@H](C=O)/C=C\[Si](C)(C)C,1.5

## C17H33N3 (±0.9 kcal/mol)

isomer,enthalpy above the lowest of these (kcal/mol)
N[C@@H]1CC[C@@H](CCC[C@H]2NCC[C@H]3CCCC[C@@H]32)CN1,0.0
C[C@@H]1NCCC[C@@H]1CN[C@@H]1CCC[C@H]2CCCN[C@H]2C1,16.5
C[C@@H]([C@@H]1CCNC[C@@H]2CCCC[C@@H]2C1)[C@H]1CN[C@H]1CN,39.1

## C12H13ClO (±0.2 kcal/mol)

isomer,enthalpy above the lowest of these (kcal/mol)
Cc1ccc([C@@H]2CC[C@H](Cl)C2=O)cc1,0.0
Cc1ccc([C@@H]2CC[C@@H](Cl)C2=O)cc1,1.1